## Vibrations of O=[N+]([O-])c1ccccc1/N=C\[C@H]1CCCC[C@@H]1OC1CCCCC1, C19H26N2O3 (calculated, isolated molecules, harmonic)

Frequencies (harmonic, cm-1): 17, 23, 36, 39, 52, 72, 81, 95, 111, 129, 162, 198, 216, 229, 231, 257, 285, 314, 330, 335, 358, 382, 404, 413, 428, 434, 471, 484, 490, 504, 521, 552, 565, 598, 613, 656, 675, 721, 772, 791, 799, 799, 811, 813, 858, 861, 866, 871, 884, 902, 910, 929, 936, 946, 951, 969, 985, 993, 1000, 1047, 1056, 1058, 1066, 1070, 1080, 1094, 1107, 1115, 1119, 1129, 1136, 1154, 1164, 1176, 1180, 1189, 1219, 1222, 1237, 1261, 1274, 1286, 1288, 1290, 1291, 1319, 1324, 1331, 1340, 1342, 1354, 1370, 1372, 1378, 1383, 1387, 1389, 1394, 1395, 1397, 1399, 1424, 1425, 1480, 1486, 1491, 1492, 1493, 1494, 1498, 1499, 1509, 1510, 1513, 1577, 1620, 1653, 1719, 2954, 2978, 3012, 3017, 3019, 3021, 3026, 3026, 3031, 3035, 3036, 3054, 3075, 3078, 3079, 3080, 3082, 3084, 3085, 3091, 3092, 3094, 3191, 3207, 3213, 3223
Zero-point energy: 1131 kJ/mol
Entropy at 298.15 K (vibrations below 60 cm^-1 counted as 60): 639.5 J/(mol K)
Rotational constants (GHz): 0.344, 0.168, 0.129